Enthalpies of isomers, calculated (isolated molecules, 298.15 K)

**C10H8ClNO4 (±1.1 kJ/mol)**

isomer: ΔH relative to the lowest isomer listed (kJ/mol)
O=CCOC(=O)c1c(Cl)cccc1/C=N/O: 0
O=CCOC(=O)c1c(Cl)cccc1/C=N\O: 10

**C5H10OSi (±0.7 kJ/mol)**

C=CC[C@H]1O[C@@H]1[SiH3]: 0
C=CC[C@H]1O[C@H]1[SiH3]: 5

**C9H12O3 (±0.9 kJ/mol)**

CC(=O)C[C@H]1CC[C@@H](C=O)C1=O: 0
CC(=O)C[C@H]1CC[C@H](C=O)C1=O: 2

**C9H12O3 (±0.9 kJ/mol)**

CC#C[C@H]1COC(=O)[C@@H]1CCO: 0
CC#C[C@H]1COC(=O)[C@H]1CCO: 5

**C9H11FO2 (±2 kJ/mol)**

CC(=O)C[C@H](F)Cc1ccco1: 0
OC[C@H](F)COc1ccccc1: 5
CO[C@H](F)COc1ccccc1: 19

**C15H28NP (±1.1 kJ/mol)**

CP(C)[C@H]1CCC[C@H](/C=C/N2CCCCC2)C1: 0
CP(C)[C@H]1CCC[C@H](/C=C\N2CCCCC2)C1: 10
CP(C)[C@H]1CCC[C@@H](/C=C/N2CCCCC2)C1: 10
CP(C)[C@H]1CCC[C@@H](/C=C\N2CCCCC2)C1: 30